## Computed conformers (isolated molecules, atoms numbered as in the SMILES, hydrogens last, ±0.004 eV)

### CC(=O)Nc1cc([C@@H](N)Br)nnn1

| conformer | shape | ΔE (eV) |
| --- | --- | --- |
| 1 | C1-C2-N4-C5 -177°; C2-N4-C5-C6 -2°; C6-C7-C8-N9 149°; C7-C8-N9-H20 46° | 0.000 |
| 2 | C1-C2-N4-C5 177°; C2-N4-C5-C6 -2°; C6-C7-C8-N9 149°; C7-C8-N9-H20 174° | 0.000 |
| 3 | C1-C2-N4-C5 -179°; C2-N4-C5-C6 3°; C6-C7-C8-N9 -45°; C7-C8-N9-H20 59° | 0.086 |
| 4 | C1-C2-N4-C5 0°; C2-N4-C5-C6 -3°; C6-C7-C8-N9 153°; C7-C8-N9-H20 174° | 0.229 |
| 5 | C1-C2-N4-C5 -179°; C2-N4-C5-C6 5°; C6-C7-C8-N9 -53°; C7-C8-N9-H20 -74° | 0.269 |

### C=CCOC/C=C/COC

| conformer | shape | ΔE (eV) |
| --- | --- | --- |
| 1 | C1-C2-C3-O4 125°; C2-C3-O4-C5 -72°; C3-O4-C5-C6 178°; O4-C5-C6-C7 -1°; C6-C7-C8-O9 122° | 0.000 |
| 2 | C1-C2-C3-O4 7°; C2-C3-O4-C5 82°; C3-O4-C5-C6 -172°; O4-C5-C6-C7 3°; C6-C7-C8-O9 1° | 0.001 |
| 3 | C1-C2-C3-O4 -127°; C2-C3-O4-C5 -175°; C3-O4-C5-C6 -70°; O4-C5-C6-C7 122°; C6-C7-C8-O9 125° | 0.007 |
| 4 | C1-C2-C3-O4 3°; C2-C3-O4-C5 -169°; C3-O4-C5-C6 81°; O4-C5-C6-C7 7°; C6-C7-C8-O9 121° | 0.010 |
| 5 | C1-C2-C3-O4 124°; C2-C3-O4-C5 175°; C3-O4-C5-C6 -72°; O4-C5-C6-C7 123°; C6-C7-C8-O9 127° | 0.013 |

### C=CCOC/C=C\COC

| conformer | shape | ΔE (eV) |
| --- | --- | --- |
| 1 | C1-C2-C3-O4 1°; C2-C3-O4-C5 -178°; C3-O4-C5-C6 72°; O4-C5-C6-C7 -130°; C6-C7-C8-O9 131° | 0.000 |
| 2 | C1-C2-C3-O4 126°; C2-C3-O4-C5 180°; C3-O4-C5-C6 69°; O4-C5-C6-C7 22°; C6-C7-C8-O9 -122° | 0.007 |
| 3 | C1-C2-C3-O4 1°; C2-C3-O4-C5 -176°; C3-O4-C5-C6 71°; O4-C5-C6-C7 36°; C6-C7-C8-O9 159° | 0.009 |
| 4 | C1-C2-C3-O4 2°; C2-C3-O4-C5 -179°; C3-O4-C5-C6 -175°; O4-C5-C6-C7 -137°; C6-C7-C8-O9 140° | 0.028 |
| 5 | C1-C2-C3-O4 -1°; C2-C3-O4-C5 180°; C3-O4-C5-C6 175°; O4-C5-C6-C7 121°; C6-C7-C8-O9 119° | 0.032 |

### COC(=O)CCCc1ccccc1

| conformer | shape | ΔE (eV) |
| --- | --- | --- |
| 1 | C1-O2-C3-O4 1°; O2-C3-C5-C6 -168°; C3-C5-C6-C7 67°; C5-C6-C7-C8 58°; C6-C7-C8-C9 72° | 0.000 |
| 2 | C1-O2-C3-O4 -1°; O2-C3-C5-C6 168°; C3-C5-C6-C7 -69°; C5-C6-C7-C8 179°; C6-C7-C8-C9 92° | 0.016 |
| 3 | C1-O2-C3-O4 0°; O2-C3-C5-C6 -177°; C3-C5-C6-C7 179°; C5-C6-C7-C8 62°; C6-C7-C8-C9 -107° | 0.025 |
| 4 | C1-O2-C3-O4 -1°; O2-C3-C5-C6 168°; C3-C5-C6-C7 179°; C5-C6-C7-C8 -63°; C6-C7-C8-C9 104° | 0.026 |
| 5 | C1-O2-C3-O4 -4°; O2-C3-C5-C6 -48°; C3-C5-C6-C7 -68°; C5-C6-C7-C8 72°; C6-C7-C8-C9 73° | 0.026 |

### CCC1=CCC[C@@H]1C(F)(F)F

| conformer | shape | ΔE (eV) |
| --- | --- | --- |
| 1 | C1-C2-C3-C4 -4°; C6-C7-C8-F9 -57° | 0.000 |
| 2 | C1-C2-C3-C4 -122°; C6-C7-C8-F9 64° | 0.008 |
| 3 | C1-C2-C3-C4 95°; C6-C7-C8-F9 58° | 0.062 |

### NC(=O)CNC(=O)CC(=O)O

| conformer | shape | ΔE (eV) |
| --- | --- | --- |
| 1 | H12-N1-C2-O3 -1°; N1-C2-C4-N5 -63°; C2-C4-N5-C6 83°; C4-N5-C6-O7 -4°; N5-C6-C8-C9 -14°; hydrogen bond N1-H···O7 2.01 Å; hydrogen bond N5-H···O10 1.94 Å | 0.000 |
| 2 | H12-N1-C2-O3 179°; N1-C2-C4-N5 180°; C2-C4-N5-C6 -175°; C4-N5-C6-O7 -2°; N5-C6-C8-C9 147°; hydrogen bond O11-H···O7 1.72 Å | 0.018 |
| 3 | H12-N1-C2-O3 -3°; N1-C2-C4-N5 -70°; C2-C4-N5-C6 84°; C4-N5-C6-O7 0°; N5-C6-C8-C9 -142°; hydrogen bond N1-H···O7 2.11 Å; hydrogen bond O11-H···O7 1.75 Å | 0.066 |
| 4 | H12-N1-C2-O3 -159°; N1-C2-C4-N5 -153°; C2-C4-N5-C6 66°; C4-N5-C6-O7 11°; N5-C6-C8-C9 31°; hydrogen bond N5-H···O10 1.97 Å | 0.105 |
| 5 | H12-N1-C2-O3 -4°; N1-C2-C4-N5 176°; C2-C4-N5-C6 170°; C4-N5-C6-O7 9°; N5-C6-C8-C9 86° | 0.149 |